Distorted molecules, computed positions (bohr) and forces (hartree/bohr, ±0.00018). Atoms in the order of the SMILES, hydrogens last

**CC(=O)N[C@@H](F)C[Si](C)(C)C**

Energy above the relaxed shape: 0.4364 hartree

atom	x (bohr)	y (bohr)	z (bohr)	Fx (hartree/bohr)	Fy (hartree/bohr)	Fz (hartree/bohr)
C1	3.555	3.938	4.418	-0.0055	-0.0519	0.0825
C2	3.474	0.654	3.867	-0.4729	0.3339	0.2639
O3	4.905	-0.002	2.806	0.4148	-0.2400	-0.2893
N4	0.205	0.398	3.086	0.2263	-0.0648	-0.1047
C5	0.440	-2.191	2.367	-0.2814	0.1066	0.0908
F6	-0.299	-3.306	4.758	0.0087	-0.0362	0.0052
C7	-1.910	-2.447	0.721	-0.0023	0.0567	-0.0154
Si8	-1.469	-0.615	-2.440	-0.0008	-0.0962	-0.0113
C9	1.858	-1.920	-3.549	-0.0164	0.2530	0.0059
C10	-1.773	2.709	-2.094	-0.0872	0.0679	-0.0188
C11	-4.001	-2.351	-4.733	-0.0091	0.2159	-0.0251
H12	2.041	4.753	5.679	0.0112	-0.0146	-0.0202
H13	3.746	4.822	2.688	0.0027	0.0117	-0.0357
H14	5.256	3.904	5.545	0.0105	0.0159	-0.0011
H15	-0.840	1.239	4.143	-0.0849	0.0361	0.0883
H16	1.950	-3.005	2.025	0.1510	-0.0590	-0.0490
H17	-3.758	-1.657	1.561	0.0358	-0.0059	0.0023
H18	-2.266	-4.308	0.574	-0.0158	-0.0696	-0.0216
H19	2.131	-3.689	-3.399	0.0248	-0.1283	-0.0004
H20	2.028	-0.647	-5.478	0.0080	-0.0491	0.0406
H21	3.254	-0.563	-1.994	-0.0342	-0.0474	-0.0466
H22	-3.761	3.396	-0.952	0.0503	-0.0276	-0.0321
H23	-0.427	3.563	-0.963	0.0336	0.0148	0.0205
H24	-1.944	3.865	-3.960	0.0058	-0.0238	0.0297
H25	-3.353	-1.415	-6.900	-0.0329	-0.0175	0.0604
H26	-5.835	-1.744	-3.928	0.0072	-0.0244	-0.0178
H27	-3.083	-3.847	-4.884	0.0525	-0.1562	-0.0011

Bond to hydrogen, length, relaxed length, force on H away from its neighbour:
C1–H12 2.132 2.055 -0.0255
C1–H13 1.952 2.060 0.0372
C1–H14 2.041 2.052 0.0079
N4–H15 1.708 1.898 0.1244
C5–H16 1.749 2.054 0.1674
C7–H17 2.178 2.070 -0.0316
C7–H18 1.900 2.063 0.0728
C9–H19 1.796 2.062 0.1301
C9–H20 2.317 2.062 -0.0602
C9–H21 2.492 2.062 -0.0741
C10–H22 2.393 2.062 -0.0650
C10–H23 1.955 2.061 0.0415
C10–H24 2.202 2.062 -0.0381
C11–H25 2.448 2.061 -0.0689
C11–H26 2.093 2.062 -0.0202
C11–H27 1.762 2.062 0.1601

**O=NOCOC(F)(F)F**

Energy above the relaxed shape: 0.0072 hartree

atom	x (bohr)	y (bohr)	z (bohr)	Fx (hartree/bohr)	Fy (hartree/bohr)	Fz (hartree/bohr)
O1	-2.546	5.596	-1.277	0.0183	0.0036	-0.0086
N2	-0.648	4.514	-1.045	-0.0350	-0.0030	0.0129
O3	-1.183	2.334	0.736	0.0008	0.0201	-0.0065
C4	1.005	0.979	0.927	-0.0186	-0.0234	0.0024
O5	1.108	-0.856	-1.007	0.0005	-0.0130	-0.0128
C6	-0.045	-3.054	-0.552	0.0198	-0.0281	0.0058
F7	1.037	-4.291	1.434	0.0047	0.0035	-0.0118
F8	0.189	-4.541	-2.613	-0.0047	0.0169	0.0193
F9	-2.420	-2.887	0.123	-0.0170	0.0070	-0.0089
H10	2.602	2.071	0.565	0.0265	0.0216	-0.0003
H11	0.999	0.112	2.760	0.0046	-0.0053	0.0083

Bond to hydrogen, length, relaxed length, force on H away from its neighbour:
C4–H10 1.968 2.051 0.0335
C4–H11 2.028 2.053 0.0098

**N#C[C@@](N)(CO)CC=O**

Energy above the relaxed shape: 0.0321 hartree

atom	x (bohr)	y (bohr)	z (bohr)	Fx (hartree/bohr)	Fy (hartree/bohr)	Fz (hartree/bohr)
N1	-1.579	4.655	2.546	0.0004	-0.0202	-0.0084
C2	-1.194	2.740	1.520	0.0104	0.0309	0.0098
C3	-0.596	0.485	0.002	0.0067	0.0272	-0.0127
N4	-2.083	-1.570	0.746	-0.1071	0.0045	-0.0948
C5	-1.111	1.172	-2.803	-0.0334	-0.0633	0.0187
O6	-0.759	-1.121	-4.216	-0.0070	-0.0104	0.0040
C7	2.096	-0.364	0.202	0.0490	0.0141	0.0058
C8	2.982	-1.079	2.845	0.0378	-0.0148	-0.0304
O9	1.610	-1.571	4.547	-0.0188	-0.0007	0.0282
H10	-1.729	-2.072	2.356	0.0334	-0.0364	0.1082
H11	-4.090	-1.172	0.868	0.0457	-0.0025	-0.0115
H12	-3.098	1.666	-2.917	-0.0029	0.0099	-0.0022
H13	0.062	2.623	-3.462	0.0181	0.0161	-0.0116
H14	-1.660	-2.570	-3.366	0.0162	0.0369	-0.0095
H15	3.494	1.111	-0.412	-0.0159	-0.0068	0.0019
H16	2.495	-1.964	-1.091	-0.0074	0.0062	0.0086
H17	5.140	-1.403	3.057	-0.0255	0.0092	-0.0042

Bond to hydrogen, length, relaxed length, force on H away from its neighbour:
N4–H10 1.723 1.913 0.1186
N4–H11 2.050 1.914 -0.0459
C5–H12 2.051 2.071 0.0053
C5–H13 1.979 2.056 0.0264
O6–H14 1.906 1.821 -0.0399
C7–H15 2.123 2.065 -0.0157
C7–H16 2.095 2.064 -0.0114
C8–H17 2.192 2.084 -0.0269

**CP(C)C(=C=O)CF**

Energy above the relaxed shape: 0.0287 hartree

atom	x (bohr)	y (bohr)	z (bohr)	Fx (hartree/bohr)	Fy (hartree/bohr)	Fz (hartree/bohr)
C1	-0.124	-3.599	-0.427	-0.0965	0.0150	0.0213
P2	-0.844	-0.762	1.602	0.0091	-0.0311	0.0070
C3	-3.969	-0.029	0.436	0.0252	0.0814	0.0264
C4	1.192	1.542	0.169	0.0115	0.0250	-0.0093
C5	0.446	2.722	-1.905	-0.0110	-0.0179	-0.0231
O6	-0.417	3.375	-3.841	0.0086	0.0043	0.0224
C7	3.755	2.119	1.236	0.0104	0.0068	-0.0086
F8	5.506	0.146	0.588	-0.0174	0.0158	0.0119
H9	-1.525	-5.096	0.216	0.0241	0.0127	-0.0061
H10	-0.456	-3.281	-2.382	-0.0036	0.0071	-0.0183
H11	1.687	-3.996	-0.130	0.0746	-0.0268	0.0138
H12	-4.419	1.943	1.392	0.0056	-0.0366	-0.0224
H13	-5.341	-1.251	1.112	-0.0237	-0.0286	0.0035
H14	-3.759	0.262	-1.541	-0.0156	-0.0024	-0.0193
H15	3.572	2.294	3.307	0.0099	-0.0064	-0.0094
H16	4.605	3.889	0.409	-0.0113	-0.0183	0.0102

Bond to hydrogen, length, relaxed length, force on H away from its neighbour:
C1–H9 2.149 2.060 -0.0264
C1–H10 2.008 2.060 0.0195
C1–H11 1.878 2.056 0.0798
C3–H12 2.237 2.059 -0.0430
C3–H13 1.958 2.059 0.0357
C3–H14 2.009 2.063 0.0170
C7–H15 2.086 2.057 -0.0107
C7–H16 2.131 2.057 -0.0237